# Geometry of CC(=O)N[C@H]1N[C@H]1CCO, C6H12N2O2, calculated (isolated molecules, Å, at the energy minimum)

22
C6H12N2O2
H 1.612 0.401 -0.506
C -1.318 1.468 0.487
H -0.859 3.450 1.084
C 2.061 -0.476 -0.035
H 1.602 -1.956 1.416
N -0.320 -1.634 -1.160
H 0.817 -0.409 1.719
H -2.234 -1.092 -0.254
H -0.326 3.083 -0.575
O -1.778 1.083 1.547
H -0.606 -2.528 0.810
C 1.084 -1.124 0.936
H -0.822 -2.447 -1.492
C -0.190 -1.657 0.320
C -1.195 -0.803 -0.345
H -0.612 0.924 -1.376
H 1.751 -1.624 -1.524
C -1.108 2.926 0.166
O 2.531 -1.382 -1.013
N -0.984 0.596 -0.503
H 2.935 -0.137 0.519
H -2.040 3.337 -0.219

Rotational constants (GHz): 2.155, 0.836, 0.756